Conformers (computed, isolated molecules, atoms numbered as in the SMILES, hydrogens last, ±0.004 eV)

**N#CCC(=O)C(=O)C(F)(F)F**

conformer: shape | relative energy (eV)
1: C2-C3-C4-O5 1°; C3-C4-C6-O7 0°; C4-C6-C8-F9 60° | 0.000
2: C2-C3-C4-O5 118°; C3-C4-C6-O7 -14°; C4-C6-C8-F9 -173° | 0.017

**CN(C)C/C=N\CCO**

1: C1-N2-C4-C5 66°; N2-C4-C5-N6 88°; C5-N6-C7-C8 -94°; N6-C7-C8-O9 85°; C7-C8-O9-H23 -48°; hydrogen bond O9-H···N2 1.89 Å | 0.000
2: C1-N2-C4-C5 70°; N2-C4-C5-N6 -164°; C5-N6-C7-C8 -171°; N6-C7-C8-O9 -56°; C7-C8-O9-H23 50°; hydrogen bond O9-H···N6 2.27 Å | 0.007
3: C1-N2-C4-C5 70°; N2-C4-C5-N6 -162°; C5-N6-C7-C8 177°; N6-C7-C8-O9 57°; C7-C8-O9-H23 -51°; hydrogen bond O9-H···N6 2.30 Å | 0.013
4: C1-N2-C4-C5 174°; N2-C4-C5-N6 -73°; C5-N6-C7-C8 169°; N6-C7-C8-O9 56°; C7-C8-O9-H23 -50°; hydrogen bond O9-H···N6 2.27 Å | 0.059

**C=CC[C@](N)(O)Cc1ccc(C#N)cc1**

1: C1-C2-C3-C4 -114°; C2-C3-C4-N5 61°; C3-C4-N5-H21 -177°; C3-C4-O6-H23 177°; C3-C4-C7-C8 179° | 0.000
2: C1-C2-C3-C4 -124°; C2-C3-C4-N5 -61°; C3-C4-N5-H21 178°; C3-C4-O6-H23 177°; C3-C4-C7-C8 178° | 0.022
3: C1-C2-C3-C4 108°; C2-C3-C4-N5 -62°; C3-C4-N5-H21 44°; C3-C4-O6-H23 83°; C3-C4-C7-C8 -175° | 0.032
4: C1-C2-C3-C4 -112°; C2-C3-C4-N5 57°; C3-C4-N5-H21 73°; C3-C4-O6-H23 161°; C3-C4-C7-C8 -66° | 0.038
5: C1-C2-C3-C4 -128°; C2-C3-C4-N5 -59°; C3-C4-N5-H21 -175°; C3-C4-O6-H23 50°; C3-C4-C7-C8 55° | 0.057

**CSc1cc(OC(=O)[C@H]2CC[C@H](C)[C@@H]2C(C)=O)c(C=O)nn1**

1: C1-S2-C3-C4 -180°; C4-C5-O6-C7 117°; C5-O6-C7-O8 -6°; O6-C7-C9-C10 144°; C12-C14-C15-C16 77° | 0.000
2: C1-S2-C3-C4 180°; C4-C5-O6-C7 -120°; C5-O6-C7-O8 12°; O6-C7-C9-C10 52°; C12-C14-C15-C16 75° | 0.010
3: C1-S2-C3-C4 -179°; C4-C5-O6-C7 118°; C5-O6-C7-O8 -13°; O6-C7-C9-C10 111°; C12-C14-C15-C16 101° | 0.019
4: C1-S2-C3-C4 179°; C4-C5-O6-C7 -116°; C5-O6-C7-O8 7°; O6-C7-C9-C10 -55°; C12-C14-C15-C16 80° | 0.052